Conformers of CC[C@@H]1[C@H](CO)[C@@H](N)N[C@]1(Cl)[N+](=O)[O-], computed (isolated molecules, atoms numbered as in the SMILES, hydrogens last, machine-learned potential, ±0.1 kcal/mol):

conformer: shape | energy above the lowest (kcal/mol)
1: C1-C2-C3-C4 -89°; C3-C4-C5-O6 173°; C4-C5-O6-H24 41°; C4-C7-N8-H26 -174°; N9-C10-N12-O13 -1°; hydrogen bond O6-H···N8 2.05 Å | 0.00
2: C1-C2-C3-C4 61°; C3-C4-C5-O6 171°; C4-C5-O6-H24 38°; C4-C7-N8-H26 67°; N9-C10-N12-O13 -171°; hydrogen bond O6-H···N8 2.11 Å | 0.17
3: C1-C2-C3-C4 -170°; C3-C4-C5-O6 -60°; C4-C5-O6-H24 -178°; C4-C7-N8-H26 71°; N9-C10-N12-O13 -173° | 0.42
4: C1-C2-C3-C4 -76°; C3-C4-C5-O6 76°; C4-C5-O6-H24 179°; C4-C7-N8-H26 67°; N9-C10-N12-O13 -5° | 0.84
5: C1-C2-C3-C4 -159°; C3-C4-C5-O6 168°; C4-C5-O6-H24 46°; C4-C7-N8-H26 69°; N9-C10-N12-O13 -16°; hydrogen bond O6-H···N8 2.11 Å | 1.00